Calculated electron affinities of radicals (isolated molecules, 298.15 K, ±0.03 eV)

radical,anion,electron affinity (eV)
COc1cccc2ccc([NH])cc12,COc1cccc2ccc([NH-])cc12,1.766
CC(=O)C1CC[C](C2CCC2)C1=O,CC(=O)C1CC[C-](C2CCC2)C1=O,1.999
COC(=O)[CH]C=Cc1cccc(CO)c1,COC(=O)[CH-]C=Cc1cccc(CO)c1,2.039
[CH2]S(=O)c1cccc(C=COc2ccccc2)c1,[CH2-]S(=O)c1cccc(C=COc2ccccc2)c1,2.065
[CH2]C(=O)C1CCC(C2CCC2)C1=O,[CH2-]C(=O)C1CCC(C2CCC2)C1=O,2.203
COC(=O)CC=Cc1cccc(C[O])c1,COC(=O)CC=Cc1cccc(C[O-])c1,2.248
CC(C)(COC[CH]C(=O)c1ccc[nH]1)C1CCCC1(Cl)CF,CC(C)(COC[CH-]C(=O)c1ccc[nH]1)C1CCCC1(Cl)CF,2.526
CC(=O)[C]1CCC(C2CCC2)C1=O,CC(=O)[C-]1CCC(C2CCC2)C1=O,2.731
CC(C)(COCCC(=O)C1=CC=C[N]1)C1CCCC1(Cl)CF,CC(C)(COCCC(=O)c1ccc[n-]1)C1CCCC1(Cl)CF,3.224